**Proton affinities, computed (gas phase, 298.15 K, machine-learned potential, ±0.5 kcal/mol)**

**O=C(NCCO)NC[N+](=O)[O-]**

| ion formed | atom | proton affinity (kcal/mol) |
| --- | --- | --- |
| O=[N+]([O-])CNC(=[OH+])NCCO | O | 216.4 |

**O=C(NCCc1ccccc1)NCC(F)(F)F**

| ion formed | atom | proton affinity (kcal/mol) |
| --- | --- | --- |
| [OH+]=C(NCCc1ccccc1)NCC(F)(F)F | O | 218.4 |

**O=C(NCCl)NCC1CC1**

| ion formed | atom | proton affinity (kcal/mol) |
| --- | --- | --- |
| [OH+]=C(NCCl)NCC1CC1 | O | 214.6 |

**O=C(NCF)NCS**

| ion formed | atom | proton affinity (kcal/mol) |
| --- | --- | --- |
| [OH+]=C(NCF)NCS | O | 210.9 |

**O=C(NCO)NCC(F)(F)F**

| ion formed | atom | proton affinity (kcal/mol) |
| --- | --- | --- |
| OCNC(=[OH+])NCC(F)(F)F | O | 209.2 |

**O=C(NCO)NCC1CC1**

| ion formed | atom | proton affinity (kcal/mol) |
| --- | --- | --- |
| OCNC(=[OH+])NCC1CC1 | O | 218.9 |